## Reaction enthalpies from bond strengths, calculated (isolated molecules, 298.15 K, bond dissociation enthalpies in kJ/mol, machine-learned potential, ±3 kJ/mol)

CC(=O)OCC(=O)c1ccc(C(F)(F)F)cc1 + bromine (BrBr) -> FC(F)(F)c1ccc(Br)cc1 + CC(=O)OCC(=O)Br
Broken: C-C in CC(=O)OCC(=O)c1ccc(C(F)(F)F)cc1 409.0, Br-Br in bromine (BrBr) 192.5
Formed: C-Br in FC(F)(F)c1ccc(Br)cc1 342.3, C-Br in CC(=O)OCC(=O)Br 290.2
ΔH = 601.5 - 632.5 = -31.0 kJ/mol